## Bond strengths (computed, gas phase, 298.15 K, from a machine-learned potential, ±0.5 kcal/mol)

### COc1ccccc1F

bond: radicals formed, bond dissociation enthalpy (kcal/mol)
C-F: COc1[c]cccc1 + fluorine atom ([F]), 123.2
C-H: COc1ccc[c]c1F + hydrogen atom ([H]), 115.0
C-H: COc1cc[c]cc1F + hydrogen atom ([H]), 113.8
C-H: COc1c[c]ccc1F + hydrogen atom ([H]), 113.2
C-H: COc1[c]cccc1F + hydrogen atom ([H]), 112.8
C-O: methoxy radical (C[O]) + Fc1[c]cccc1, 100.9
C-H: [CH2]Oc1ccccc1F + hydrogen atom ([H]), 97.9
C-O: methyl radical ([CH3]) + [O]c1ccccc1F, 63.7

### COc1ccccc1S

C-H: COc1cc[c]cc1S + hydrogen atom ([H]), 113.6
C-H: COc1ccc[c]c1S + hydrogen atom ([H]), 113.2
C-H: COc1c[c]ccc1S + hydrogen atom ([H]), 113.1
C-H: COc1[c]cccc1S + hydrogen atom ([H]), 112.2
C-O: methoxy radical (C[O]) + Sc1[c]cccc1, 102.5
C-H: [CH2]Oc1ccccc1S + hydrogen atom ([H]), 97.9
C-S: COc1[c]cccc1 + sulfanyl radical ([SH]), 88.2
S-H: COc1ccccc1[S] + hydrogen atom ([H]), 81.5
C-O: methyl radical ([CH3]) + [O]c1ccccc1S, 59.1

### CSc1ccccc1C

C-H: CSc1[c]cccc1C + hydrogen atom ([H]), 113.0
C-H: CSc1c[c]ccc1C + hydrogen atom ([H]), 112.8
C-H: CSc1cc[c]cc1C + hydrogen atom ([H]), 112.6
C-H: CSc1ccc[c]c1C + hydrogen atom ([H]), 112.2
C-C: CSc1[c]cccc1 + methyl radical ([CH3]), 101.8
C-H: [CH2]Sc1ccccc1C + hydrogen atom ([H]), 92.6
C-H: [CH2]c1ccccc1SC + hydrogen atom ([H]), 89.2
C-S: C[S] + Cc1[c]cccc1, 85.2
C-S: methyl radical ([CH3]) + Cc1ccccc1[S], 65.7

### CSc1ccccc1N

C-H: CSc1c[c]ccc1N + hydrogen atom ([H]), 113.6
C-H: CSc1[c]cccc1N + hydrogen atom ([H]), 113.0
C-H: CSc1ccc[c]c1N + hydrogen atom ([H]), 112.8
C-H: CSc1cc[c]cc1N + hydrogen atom ([H]), 112.5
C-N: CSc1[c]cccc1 + amino radical ([NH2]), 105.7
C-H: [CH2]Sc1ccccc1N + hydrogen atom ([H]), 95.0
N-H: CSc1ccccc1[NH] + hydrogen atom ([H]), 92.4
C-S: C[S] + Nc1[c]cccc1, 88.9
C-S: methyl radical ([CH3]) + Nc1ccccc1[S], 62.9

### CSc1ccccc1S

C-H: CSc1c[c]ccc1S + hydrogen atom ([H]), 113.2
C-H: CSc1ccc[c]c1S + hydrogen atom ([H]), 112.9
C-H: CSc1cc[c]cc1S + hydrogen atom ([H]), 112.8
C-H: CSc1[c]cccc1S + hydrogen atom ([H]), 112.8
C-H: [CH2]Sc1ccccc1S + hydrogen atom ([H]), 95.3
C-S: CSc1[c]cccc1 + sulfanyl radical ([SH]), 88.1
C-S: C[S] + Sc1[c]cccc1, 87.4
S-H: CSc1ccccc1[S] + hydrogen atom ([H]), 83.4
C-S: methyl radical ([CH3]) + [S]c1ccccc1S, 65.3

### Cc1ccccc1Br

C-H: Cc1ccc[c]c1Br + hydrogen atom ([H]), 113.7
C-H: Cc1c[c]ccc1Br + hydrogen atom ([H]), 113.1
C-H: Cc1cc[c]cc1Br + hydrogen atom ([H]), 113.1
C-H: Cc1[c]cccc1Br + hydrogen atom ([H]), 112.5
C-C: methyl radical ([CH3]) + Brc1[c]cccc1, 105.3
C-H: [CH2]c1ccccc1Br + hydrogen atom ([H]), 90.4
C-Br: Cc1[c]cccc1 + bromine atom ([Br]), 82.7

### Cc1ccccc1C#N

C-C: Cc1[c]cccc1 + [C]#N, 134.7
C-H: Cc1ccc[c]c1C#N + hydrogen atom ([H]), 114.3
C-H: Cc1cc[c]cc1C#N + hydrogen atom ([H]), 113.7
C-H: Cc1[c]cccc1C#N + hydrogen atom ([H]), 113.2
C-H: Cc1c[c]ccc1C#N + hydrogen atom ([H]), 112.9
C-C: methyl radical ([CH3]) + N#Cc1[c]cccc1, 106.2
C-H: [CH2]c1ccccc1C#N + hydrogen atom ([H]), 89.8

### Cc1ccccc1C=O

C-H: Cc1cc[c]cc1C=O + hydrogen atom ([H]), 113.3
C-H: Cc1ccc[c]c1C=O + hydrogen atom ([H]), 113.1
C-H: Cc1[c]cccc1C=O + hydrogen atom ([H]), 112.8
C-H: Cc1c[c]ccc1C=O + hydrogen atom ([H]), 112.6
C-C: methyl radical ([CH3]) + O=Cc1[c]cccc1, 103.2
C-C: Cc1[c]cccc1 + formyl radical ([CH]=O), 98.2
C-H: Cc1ccccc1[C]=O + hydrogen atom ([H]), 90.1
C-H: [CH2]c1ccccc1C=O + hydrogen atom ([H]), 89.4